**Computed bond dissociation enthalpies (isolated molecules, 298.15 K, from a machine-learned potential, ±1.9 kJ/mol)**

FCC1C=CC=CC=C1:

bond: radicals formed, bond dissociation enthalpy (kJ/mol)
C-F: fluorine atom ([F]) + [CH2]C1C=CC=CC=C1, 474
C-H: FCC1[C]=CC=CC=C1 + hydrogen atom ([H]), 460
C-H: FCC1C=C[C]=CC=C1 + hydrogen atom ([H]), 453
C-H: FCC1C=[C]C=CC=C1 + hydrogen atom ([H]), 450
C-H: F[CH]C1C=CC=CC=C1 + hydrogen atom ([H]), 420
C-H: FC[C]1C=CC=CC=C1 + hydrogen atom ([H]), 313
C-C: [CH2]F + [CH]1C=CC=CC=C1, 276

CNC1CCC1:

C-H: CNC1[CH]CC1 + hydrogen atom ([H]), 421
C-H: CNC1C[CH]C1 + hydrogen atom ([H]), 420
N-H: C[N]C1CCC1 + hydrogen atom ([H]), 393
C-H: CN[C]1CCC1 + hydrogen atom ([H]), 387
C-H: [CH2]NC1CCC1 + hydrogen atom ([H]), 386
C-N: C[NH] + [CH]1CCC1, 357
C-N: methyl radical ([CH3]) + [NH]C1CCC1, 340

COCC=CB(O)O:

B-O: COCC=C[B]O + hydroxyl radical ([OH]), 627
C-B: [CH]=CCOC + O[B]O, 491
O-H: COCC=CB([O])O + hydrogen atom ([H]), 486
C-H: COC[C]=CB(O)O + hydrogen atom ([H]), 438
C-H: COCC=[C]B(O)O + hydrogen atom ([H]), 437
C-H: [CH2]OCC=CB(O)O + hydrogen atom ([H]), 409
C-C: [CH2]OC + [CH]=CB(O)O, 402
C-O: methyl radical ([CH3]) + [O]CC=CB(O)O, 356
C-H: CO[CH]C=CB(O)O + hydrogen atom ([H]), 330
C-O: methoxy radical (C[O]) + [CH2]C=CB(O)O, 293

ClC=CCl:

C-H: Cl[C]=CCl + hydrogen atom ([H]), 458
C-Cl: chlorine atom ([Cl]) + [CH]=CCl, 395

NCc1ncc(S)cn1:

C-H: NCc1n[c]c(S)cn1 + hydrogen atom ([H]), 443
N-H: [NH]Cc1ncc(S)cn1 + hydrogen atom ([H]), 418
C-C: [CH2]N + Sc1cn[c]nc1, 399
C-S: NCc1nc[c]cn1 + sulfanyl radical ([SH]), 370
S-H: NCc1ncc([S])cn1 + hydrogen atom ([H]), 335
C-H: N[CH]c1ncc(S)cn1 + hydrogen atom ([H]), 314
C-N: amino radical ([NH2]) + [CH2]c1ncc(S)cn1, 313

NCCCP(=O)(O)O:

O-P: NCCC[P](=O)O + hydroxyl radical ([OH]), 513
O-H: NCCCP([O])(=O)O + hydrogen atom ([H]), 469
N-H: [NH]CCCP(=O)(O)O + hydrogen atom ([H]), 430
C-H: NC[CH]CP(=O)(O)O + hydrogen atom ([H]), 417
C-H: NCC[CH]P(=O)(O)O + hydrogen atom ([H]), 415
C-P: [CH2]CCN + O=[P](O)O, 413
C-C: [CH2]CN + [CH2]P(=O)(O)O, 404
C-H: N[CH]CCP(=O)(O)O + hydrogen atom ([H]), 390
C-N: amino radical ([NH2]) + [CH2]CCP(=O)(O)O, 387
C-C: [CH2]N + [CH2]CP(=O)(O)O, 369

CC(N)CC(F)(F)F:

C-F: CC(N)C[C](F)F + fluorine atom ([F]), 532
C-H: [CH2]C(N)CC(F)(F)F + hydrogen atom ([H]), 429
C-H: CC(N)[CH]C(F)(F)F + hydrogen atom ([H]), 428
C-C: [CH2]C(C)N + F[C](F)F, 426
N-H: CC([NH])CC(F)(F)F + hydrogen atom ([H]), 425
C-H: C[C](N)CC(F)(F)F + hydrogen atom ([H]), 381
C-N: C[CH]CC(F)(F)F + amino radical ([NH2]), 360
C-C: C[CH]N + [CH2]C(F)(F)F, 360
C-C: methyl radical ([CH3]) + N[CH]CC(F)(F)F, 346